## Calculated geometry (isolated molecules, Å, at the energy minimum)

### CS[C@@H](C=O)Cc1ccc(Cl)cc1, C10H11ClOS

24
CS[C@@H](C=O)Cc1ccc(Cl)cc1 C10H11ClOS
C 2.2068 -1.6613 -2.6148
S 2.9537 -0.9563 -1.1334
C 1.5386 -0.0448 -0.4389
C 1.3174 1.0823 -1.4153
O 0.4384 1.0852 -2.2456
C 0.2997 -0.8939 -0.1744
C -0.6913 -0.1612 0.6918
C -0.5964 -0.2366 2.0815
C -1.4774 0.4566 2.9019
C -2.4663 1.2374 2.3196
Cl -3.5728 2.1021 3.3333
C -2.5846 1.3306 0.9400
C -1.6948 0.6304 0.1334
H 1.4714 -2.4197 -2.3608
H 1.7512 -0.8896 -3.2317
H 3.0215 -2.1259 -3.1646
H 1.9355 0.3656 0.4919
H 2.0696 1.8866 -1.3780
H 0.6134 -1.8156 0.3159
H -0.1603 -1.1550 -1.1262
H 0.1704 -0.8541 2.5325
H -1.4068 0.3905 3.9775
H -3.3623 1.9417 0.5066
H -1.7746 0.7051 -0.9424

Rotational constants (GHz): 1.833, 0.247, 0.232

### C=CON(C(=O)N[P@@](C)CB(O)O)c1onnc1C#C[N+](=O)[O-], C9H11BN5O7P

34
C=CON(C(=O)N[P@@](C)CB(O)O)c1onnc1C#C[N+](=O)[O-] C9H11BN5O7P
C 2.2177 -0.3036 -3.7455
C 1.8509 -1.0388 -2.7081
O 0.5904 -0.8461 -2.1470
N 0.5086 -1.4138 -0.8786
C 0.7428 -0.5833 0.2493
O 0.6713 -1.0586 1.3593
N 1.0761 0.6846 -0.0582
P 1.5198 1.8105 1.2126
C 1.9023 3.1846 0.0678
C -0.1431 2.3454 1.8186
B -1.2699 2.0712 0.7551
O -1.2997 2.8318 -0.3837
O -2.1810 1.0704 0.8690
C -0.2148 -2.5734 -0.8281
O -0.0607 -3.4047 -1.8402
N -0.9034 -4.5725 -1.5221
N -1.4371 -4.3574 -0.4240
C -1.0819 -3.1247 0.0880
C -1.6330 -2.6078 1.2713
C -2.1323 -2.1440 2.2633
N -2.6183 -1.4973 3.3889
O -2.4708 -0.2722 3.4225
O -3.1500 -2.1683 4.2552
H 3.1743 -0.4863 -4.2059
H 1.5722 0.4596 -4.1529
H 2.4314 -1.8216 -2.2443
H 0.9168 0.9919 -1.0061
H 2.1348 4.0650 0.6658
H 2.7874 2.9309 -0.5144
H 1.0679 3.4175 -0.5930
H -0.0508 3.4110 2.0418
H -0.3318 1.8219 2.7559
H -2.0321 2.5706 -0.9477
H -2.1538 0.6077 1.7154

Rotational constants (GHz): 0.252, 0.237, 0.140

### O=[N+]([O-])[C@@H]1C=CCC[C@@H]1C(F)F, C7H9F2NO2

21
O=[N+]([O-])[C@@H]1C=CCC[C@@H]1C(F)F C7H9F2NO2
O 0.1369 -0.4678 2.3803
N -0.9100 -0.7138 1.8005
O -1.8518 -1.3213 2.2768
C -1.0671 -0.2821 0.3521
C -0.8915 -1.5128 -0.4892
C 0.1252 -1.6669 -1.3384
C 1.2217 -0.6638 -1.5286
C 1.2771 0.3431 -0.3875
C -0.1270 0.8426 -0.0645
C -0.1076 2.0054 0.9028
F -1.3827 2.3310 1.2568
F 0.4187 3.0895 0.2723
H -2.1011 0.0520 0.3166
H -1.6478 -2.2775 -0.3804
H 0.1606 -2.5661 -1.9407
H 1.0676 -0.1472 -2.4809
H 2.1757 -1.1840 -1.6186
H 1.9094 1.1872 -0.6589
H 1.7032 -0.1237 0.5000
H -0.5714 1.2452 -0.9812
H 0.4618 1.8307 1.8109

Rotational constants (GHz): 1.121, 0.926, 0.611